# Enthalpies of isomers of C9H14O2 (calculated, gas phase, 298.15 K, machine-learned potential, ±0.2 kcal/mol)

isomer: relative enthalpy (kcal/mol)
C=C(C)/C=C\[C@@H](C=O)CCO: 3.9
C=C(C)/C=C/[C@@H](C=O)CCO: 0.0